# Conformers of CN(C)[C@H]1C[C@H]2CCNCC[C@@H]2N1 (computed, gas phase, atoms numbered as in the SMILES, hydrogens last, from a machine-learned potential, ±0.1 kcal/mol)

conformer	shape	relative energy (kcal/mol)
1	C1-N2-C4-C5 167°	0.00
2	C1-N2-C4-C5 -175°	0.11
3	C1-N2-C4-C5 54°	0.51
4	C1-N2-C4-C5 -59°	1.21